Geometry (computed, gas phase, Å, at the energy minimum):

O=C(O)N(C1CCC1)C(F)(F)F, C6H8F3NO2

20
O=C(O)N(C1CCC1)C(F)(F)F C6H8F3NO2
O -0.1288 -1.0005 -2.6119
C 0.5750 -0.1465 -2.1365
O 1.4937 0.5319 -2.8414
N 0.5361 0.2501 -0.8131
C -0.4330 -0.4108 0.0614
C -0.0137 -1.1317 1.3557
C -1.4063 -0.7477 1.9140
C -1.4967 0.3743 0.8502
C 1.4068 1.2711 -0.3517
F 1.2109 2.4316 -0.9769
F 1.2048 1.4863 0.9459
F 2.6918 0.9533 -0.5014
H 1.4398 0.1794 -3.7363
H -0.9297 -1.1198 -0.5929
H 0.7787 -0.6117 1.8850
H 0.2339 -2.1865 1.2691
H -1.4552 -0.4461 2.9557
H -2.1393 -1.5307 1.7320
H -1.1184 1.3152 1.2384
H -2.4501 0.5389 0.3546

Rotational constants (GHz): 1.317, 0.836, 0.616

O=C(O)N([C@@H]1CO1)[C@@H]1CO1, C5H7NO4

17
O=C(O)N([C@@H]1CO1)[C@@H]1CO1 C5H7NO4
O 2.0254 0.1559 1.5485
C 1.2313 -0.5806 1.0170
O 1.1303 -1.8939 1.3103
N 0.3304 -0.2302 0.0455
C -0.4736 -1.2306 -0.5823
C -1.6870 -0.8612 -1.3044
O -1.7455 -1.4986 -0.0220
C 0.2705 1.1154 -0.4181
C 0.2988 2.2266 0.5197
O -0.9188 1.8411 -0.1304
H 1.7977 -2.0531 1.9864
H 0.0756 -2.1174 -0.8635
H -2.0026 -1.4754 -2.1374
H -2.0097 0.1701 -1.3083
H 0.6207 1.2523 -1.4337
H 0.7143 3.1715 0.1975
H 0.3422 2.0083 1.5755

Rotational constants (GHz): 1.657, 1.503, 0.860

O=C(O)N(CCO)[C@@H]1CO1, C5H9NO4

19
O=C(O)N(CCO)[C@@H]1CO1 C5H9NO4
O -2.5716 0.4861 -0.1338
C -1.6436 -0.2517 -0.3712
O -1.6905 -1.1901 -1.3457
N -0.4430 -0.2701 0.2732
C 0.5791 -1.2849 0.0012
C 1.5222 -0.8903 -1.1221
O 2.4110 0.1429 -0.7655
C -0.2008 0.6473 1.3279
C -0.5420 2.0525 1.1848
O 0.8249 1.6178 1.0919
H -2.5730 -1.1073 -1.7232
H 1.1522 -1.4170 0.9197
H 0.0868 -2.2236 -0.2389
H 0.9313 -0.6276 -2.0048
H 2.1384 -1.7525 -1.3754
H 1.9090 0.8578 -0.3560
H -0.1334 0.1996 2.3121
H -0.9831 2.3817 0.2569
H -0.7741 2.6296 2.0689

Rotational constants (GHz): 1.619, 1.327, 0.824

O=C(O)N(CCO)c1ccc(F)cc1, C9H10FNO3

24
O=C(O)N(CCO)c1ccc(F)cc1 C9H10FNO3
O -2.9613 0.2794 -1.1672
C -2.0492 0.6020 -0.4288
O -2.2539 1.2004 0.7610
N -0.7316 0.4391 -0.7053
C -0.3922 -0.2546 -1.9425
C -0.3326 -1.7640 -1.7682
O -1.4824 -2.2786 -1.1283
C 0.2671 0.5184 0.3119
C 0.3161 -0.4415 1.3189
C 1.3114 -0.3845 2.2861
C 2.2493 0.6299 2.2095
F 3.2183 0.6847 3.1361
C 2.2288 1.5882 1.2126
C 1.2203 1.5282 0.2579
H -3.2110 1.2668 0.8468
H -1.1487 0.0104 -2.6777
H 0.5730 0.1154 -2.2882
H -0.1856 -2.2177 -2.7534
H 0.5164 -2.0415 -1.1432
H -2.2465 -1.7702 -1.4215
H -0.4258 -1.2282 1.3342
H 1.3723 -1.1123 3.0811
H 2.9819 2.3614 1.1957
H 1.1661 2.2687 -0.5275

Rotational constants (GHz): 1.316, 0.413, 0.379

O=C(O)N(CCl)C(F)(F)F, C3H3ClF3NO2

13
O=C(O)N(CCl)C(F)(F)F C3H3ClF3NO2
O 1.0643 0.8371 -1.7920
C 0.1832 0.2018 -1.2808
O -0.8866 -0.2754 -1.9241
N 0.1737 -0.1469 0.0654
C 1.1715 0.4647 0.8931
Cl 0.6487 2.0449 1.5561
C -0.9716 -0.7499 0.6660
F -0.7378 -0.9255 1.9616
F -1.2327 -1.9365 0.1339
F -2.0655 -0.0046 0.5483
H -0.7920 0.0074 -2.8405
H 2.0397 0.6521 0.2769
H 1.4050 -0.1690 1.7360

Rotational constants (GHz): 1.382, 1.106, 0.742

O=C(O)N(CCl)C1CC1, C5H8ClNO2

17
O=C(O)N(CCl)C1CC1 C5H8ClNO2
O 1.3989 2.3744 0.6982
C 0.7055 1.6375 0.0407
O 0.2447 1.9545 -1.1849
N 0.3151 0.3754 0.4258
C 0.4963 0.0584 1.7989
Cl -0.9157 0.5643 2.8134
C -0.6993 -0.3445 -0.2946
C -0.5054 -1.8235 -0.4572
C -0.3648 -0.9042 -1.6374
H 0.5913 2.8373 -1.3566
H 0.5760 -1.0135 1.9281
H 1.3561 0.5863 2.1881
H -1.7091 0.0079 -0.1313
H -1.3812 -2.4487 -0.3851
H 0.4021 -2.2511 -0.0583
H 0.6320 -0.7171 -2.0034
H -1.1424 -0.8936 -2.3845

Rotational constants (GHz): 1.614, 1.243, 0.795